## Calculated conformers of C#CC[C@H]1C=CCC[C@@H]1C(F)(F)F (gas phase, atoms numbered as in the SMILES, hydrogens last, ±0.4 kJ/mol)

conformer,shape,energy above the lowest (kJ/mol)
1,C2-C3-C4-C5 -66°; C8-C9-C10-F11 56°,0.0
2,C2-C3-C4-C5 173°; C8-C9-C10-F11 -69°,2.2
3,C2-C3-C4-C5 62°; C8-C9-C10-F11 177°,2.3
4,C2-C3-C4-C5 57°; C8-C9-C10-F11 -70°,5.5
5,C2-C3-C4-C5 -67°; C8-C9-C10-F11 50°,5.9